Conformers (calculated, isolated molecules, atoms numbered as in the SMILES, hydrogens last, ±0.4 kJ/mol)

NC[C@H]1c2[nH]ccc2CCO[C@@H]1COc1ccc(O)nc1

conformer	shape	relative energy (kJ/mol)
1	H22-N1-C2-C3 173°; N1-C2-C3-C4 59°; O11-C12-C13-O14 -74°; C12-C13-O14-C15 178°; C13-O14-C15-C16 2°; hydrogen bond N5-H···N1 2.02 Å	0.00
2	H22-N1-C2-C3 173°; N1-C2-C3-C4 57°; O11-C12-C13-O14 63°; C12-C13-O14-C15 -180°; C13-O14-C15-C16 -178°; hydrogen bond N5-H···N1 2.02 Å	4.44
3	H22-N1-C2-C3 -172°; N1-C2-C3-C4 -58°; O11-C12-C13-O14 -70°; C12-C13-O14-C15 -178°; C13-O14-C15-C16 -4°; hydrogen bond N5-H···N1 2.17 Å	6.28
4	H22-N1-C2-C3 173°; N1-C2-C3-C4 58°; O11-C12-C13-O14 61°; C12-C13-O14-C15 -104°; C13-O14-C15-C16 -160°; hydrogen bond N5-H···N1 2.02 Å	6.43
5	H22-N1-C2-C3 63°; N1-C2-C3-C4 64°; O11-C12-C13-O14 -75°; C12-C13-O14-C15 107°; C13-O14-C15-C16 156°; hydrogen bond N5-H···N1 2.04 Å	7.89

NC[C@H]1c2c[nH]cc2CC[C@@]1(S)[C@H](Cl)Nc1nnns1

conformer	shape	relative energy (kJ/mol)
1	H21-N1-C2-C3 63°; N1-C2-C3-C4 -65°; C10-C11-S12-H33 57°; C10-C11-C13-Cl14 -55°; C11-C13-N15-C16 -157°	0.00
2	H21-N1-C2-C3 61°; N1-C2-C3-C4 -66°; C10-C11-S12-H33 -94°; C10-C11-C13-Cl14 -57°; C11-C13-N15-C16 -162°	3.57
3	H21-N1-C2-C3 62°; N1-C2-C3-C4 59°; C10-C11-S12-H33 -94°; C10-C11-C13-Cl14 -60°; C11-C13-N15-C16 -164°	7.79
4	H21-N1-C2-C3 -153°; N1-C2-C3-C4 -48°; C10-C11-S12-H33 -42°; C10-C11-C13-Cl14 -154°; C11-C13-N15-C16 -140°; hydrogen bond N15-H···N1 1.87 Å	9.46
5	H21-N1-C2-C3 -53°; N1-C2-C3-C4 172°; C10-C11-S12-H33 77°; C10-C11-C13-Cl14 178°; C11-C13-N15-C16 -153°; hydrogen bond N15-H···N1 1.80 Å	14.23

NC[C@H]1c2nn[nH]c2[C@H](OC(F)(F)F)C[C@H]1C(F)(F)F

conformer	shape	relative energy (kJ/mol)
1	H21-N1-C2-C3 80°; N1-C2-C3-C4 -56°; C8-C9-O10-C11 100°; C9-O10-C11-F12 -175°; C15-C16-C17-F18 -67°	0.00
2	H21-N1-C2-C3 67°; N1-C2-C3-C4 63°; C8-C9-O10-C11 101°; C9-O10-C11-F12 -55°; C15-C16-C17-F18 -68°	3.19
3	H21-N1-C2-C3 -176°; N1-C2-C3-C4 69°; C8-C9-O10-C11 100°; C9-O10-C11-F12 -176°; C15-C16-C17-F18 -68°; hydrogen bond N1-H···N5 2.29 Å	4.81
4	H21-N1-C2-C3 79°; N1-C2-C3-C4 -55°; C8-C9-O10-C11 173°; C9-O10-C11-F12 -160°; C15-C16-C17-F18 53°	7.85
5	H21-N1-C2-C3 -68°; N1-C2-C3-C4 -60°; C8-C9-O10-C11 101°; C9-O10-C11-F12 -55°; C15-C16-C17-F18 55°	9.01

NC[C@H]1c2nn[nH]c2[C@H](OC(F)(F)F)C[C@@H]1C(F)(F)F

conformer	shape	relative energy (kJ/mol)
1	H21-N1-C2-C3 -163°; N1-C2-C3-C4 -59°; C8-C9-O10-C11 101°; C9-O10-C11-F12 -178°; C15-C16-C17-F18 179°	0.00
2	H21-N1-C2-C3 -162°; N1-C2-C3-C4 -59°; C8-C9-O10-C11 137°; C9-O10-C11-F12 -65°; C15-C16-C17-F18 59°	2.68
3	H21-N1-C2-C3 -169°; N1-C2-C3-C4 -62°; C8-C9-O10-C11 101°; C9-O10-C11-F12 -175°; C15-C16-C17-F18 165°	7.82
4	H21-N1-C2-C3 -70°; N1-C2-C3-C4 178°; C8-C9-O10-C11 102°; C9-O10-C11-F12 -55°; C15-C16-C17-F18 -74°	9.46
5	H21-N1-C2-C3 65°; N1-C2-C3-C4 62°; C8-C9-O10-C11 136°; C9-O10-C11-F12 -63°; C15-C16-C17-F18 46°	15.14

NC[C@H]1c2nn[nH]c2[C@@H](OC(F)(F)F)C[C@@H]1C(F)(F)F

conformer	shape	relative energy (kJ/mol)
1	H21-N1-C2-C3 -72°; N1-C2-C3-C4 176°; C8-C9-O10-C11 -101°; C9-O10-C11-F12 59°; C15-C16-C17-F18 172°	0.00
2	H21-N1-C2-C3 -170°; N1-C2-C3-C4 -64°; C8-C9-O10-C11 -141°; C9-O10-C11-F12 65°; C15-C16-C17-F18 171°	1.95
3	H21-N1-C2-C3 -163°; N1-C2-C3-C4 -62°; C8-C9-O10-C11 -131°; C9-O10-C11-F12 -178°; C15-C16-C17-F18 56°	2.36
4	H21-N1-C2-C3 -66°; N1-C2-C3-C4 74°; C8-C9-O10-C11 -99°; C9-O10-C11-F12 -65°; C15-C16-C17-F18 178°; hydrogen bond N1-H···N5 2.23 Å	5.23
5	H21-N1-C2-C3 -52°; N1-C2-C3-C4 63°; C8-C9-O10-C11 -140°; C9-O10-C11-F12 64°; C15-C16-C17-F18 50°	6.84

NC/C=C\c1ncns1

conformer	shape	relative energy (kJ/mol)
1	H10-N1-C2-C3 65°; N1-C2-C3-C4 -80°; C3-C4-C5-N6 16°	0.00
2	H10-N1-C2-C3 -75°; N1-C2-C3-C4 89°; C3-C4-C5-N6 -22°	1.64
3	H10-N1-C2-C3 171°; N1-C2-C3-C4 164°; C3-C4-C5-N6 8°	1.73